Calculated positions (Å), relaxed molecules. Atoms in no particular order

atom x y z
H1 -2.753 -3.215 -2.195
C2 -2.065 -1.839 -1.144
C3 1.238 1.924 -0.434
O4 0.365 -0.673 2.408
S5 1.369 0.058 1.596
H6 1.318 1.481 -1.420
O7 -3.067 -2.701 -1.441
C8 -1.647 -0.016 0.473
C9 0.367 1.189 0.521
C10 -2.407 -1.021 0.018
O11 -1.037 -1.817 -1.779
H12 2.375 -1.885 0.784
H13 -1.888 0.504 1.391
H14 1.012 -1.390 -0.273
H15 -0.121 1.849 1.247
H16 -3.298 -1.274 0.568
C17 1.885 -1.053 0.284
H18 2.577 3.498 -0.814
O19 -0.575 0.441 -0.203
H20 1.839 3.461 0.879
C21 1.920 3.018 -0.105
H22 2.594 -0.536 -0.361

Bonds of each atom but hydrogen, with their lengths:
C2: O7 1.355, C10 1.462, O11 1.209
C3: H6 1.084, C9 1.487, C21 1.330
O4: S5 1.484
S5: O4 1.484, C9 1.854, C17 1.795
O7: H1 0.965, C2 1.355
C8: C10 1.340, H13 1.082, O19 1.347
C9: C3 1.487, S5 1.854, H15 1.096, O19 1.404
C10: C2 1.462, C8 1.340, H16 1.077
O11: C2 1.209
C17: S5 1.795, H12 1.087, H14 1.089, H22 1.089
O19: C8 1.347, C9 1.404
C21: C3 1.330, H18 1.079, H20 1.082

Double bonds: C2=O11, C3=C21, O4=S5, C8=C10

C9 [C@@H]: H15, O19, S5 clockwise seen from C3
C8=C10 Z: O19 and C2 on the same side

SMILES: C=C[C@@H](O/C=C\C(=O)O)[S@](C)=O

Atoms in the order of the SMILES: C21, C3, C9, O19, C8, C10, C2, O11, O7, S5, C17, O4

atom x y z
F1 -1.942 1.723 1.565
O2 1.409 -2.563 -0.956
C3 -0.677 1.218 1.300
O4 0.243 2.252 1.361
H5 -0.499 -0.505 -2.431
H6 -0.958 1.867 3.819
C7 0.555 2.731 2.605
H8 -0.470 0.473 2.072
C9 -0.068 2.473 3.750
H10 -0.355 -1.328 0.545
H11 -1.363 -1.889 -1.804
C12 -0.657 0.648 -0.071
H13 -0.781 1.359 -0.879
H14 1.415 3.379 2.543
C15 0.974 -2.597 -3.297
H16 0.050 -2.923 -3.775
C17 -0.497 -0.654 -0.291
H18 1.715 -3.390 -3.327
H19 1.340 -1.736 -3.858
C20 -0.474 -1.268 -1.651
H21 0.324 2.914 4.653
C22 0.718 -2.183 -1.873

Bonds of each atom but hydrogen, with their lengths:
F1: C3 1.388
O2: C22 1.209
C3: F1 1.388, O4 1.385, H8 1.093, C12 1.485
O4: C3 1.385, C7 1.369
C7: O4 1.369, C9 1.329, H14 1.079
C9: H6 1.079, C7 1.329, H21 1.079
C12: C3 1.485, H13 1.083, C17 1.330
C15: H16 1.090, H18 1.086, H19 1.091, C22 1.505
C17: H10 1.083, C12 1.330, C20 1.492
C20: H5 1.091, H11 1.095, C17 1.492, C22 1.519
C22: O2 1.209, C15 1.505, C20 1.519

Double bonds: O2=C22, C7=C9, C12=C17

C3 [C@@H]: H8, F1, C12 clockwise seen from O4
C12=C17 E: C3 and C20 on opposite sides

SMILES: C=CO[C@@H](F)/C=C/CC(C)=O

Atoms in the order of the SMILES: C9, C7, O4, C3, F1, C12, C17, C20, C22, C15, O2

atom x y z
C1 3.652 0.821 -0.395
C2 1.083 1.093 -1.335
O3 2.633 -0.883 -2.125
S4 2.742 0.581 -1.924
H5 -2.069 -2.849 1.452
C6 -3.319 -0.082 1.375
H7 -0.543 -2.535 0.637
C8 -1.559 -2.166 0.773
H9 -3.696 -0.258 0.366
H10 0.454 0.935 -2.211
H11 -3.884 -0.696 2.076
H12 -3.478 0.962 1.639
H13 1.114 0.594 0.748
H14 -1.475 0.175 -0.835
Cl15 1.108 2.845 -1.029
H16 -2.073 -2.174 -0.190
H17 3.548 1.851 -0.059
H18 4.691 0.605 -0.631
C19 -0.925 0.475 0.063
P20 -1.533 -0.487 1.516
C21 0.574 0.297 -0.152
H22 0.814 -0.749 -0.360
H23 3.287 0.115 0.348
H24 -1.147 1.528 0.251

Bonds of each atom but hydrogen, with their lengths:
C1: S4 1.795, H17 1.088, H18 1.087, H23 1.088
C2: S4 1.833, H10 1.090, Cl15 1.779, C21 1.514
O3: S4 1.482
S4: C1 1.795, C2 1.833, O3 1.482
C6: H9 1.091, H11 1.090, H12 1.089, P20 1.837
C8: H5 1.090, H7 1.089, H16 1.092, P20 1.836
Cl15: C2 1.779
C19: H14 1.095, P20 1.846, C21 1.525, H24 1.092
P20: C6 1.837, C8 1.836, C19 1.846
C21: C2 1.514, H13 1.091, C19 1.525, H22 1.093

Double bond: O3=S4

C2 [C@@H]: H10, Cl15, S4 clockwise seen from C21

SMILES: CP(C)CC[C@@H](Cl)[S@@](C)=O

Atoms in the order of the SMILES: C6, P20, C8, C19, C21, C2, Cl15, S4, C1, O3

atom x y z
H1 -0.369 -0.243 -2.147
H2 0.136 -2.635 -1.331
H3 1.336 4.305 -1.803
H4 -0.513 1.133 1.290
C5 0.967 3.288 -1.844
C6 0.351 1.520 -3.130
C7 -0.254 -1.396 2.001
H8 0.826 3.083 0.286
C9 -0.076 0.542 0.489
H10 2.080 -1.223 -1.255
H11 -1.378 -0.949 3.861
H12 -2.125 -2.207 1.129
C13 0.222 1.287 -0.742
C14 0.166 -0.762 0.716
H15 -1.994 -0.070 2.392
H16 0.556 -1.819 2.582
C17 0.680 2.603 -0.672
H18 0.213 1.114 -4.124
H19 1.743 -2.929 0.417
C20 0.041 0.750 -2.016
H21 -1.535 -3.128 2.590
C22 -1.436 -0.907 2.784
Si23 1.075 -1.925 -0.437
N24 0.814 2.770 -3.067
C25 -1.530 -2.206 2.030

Bonds of each atom but hydrogen, with their lengths:
C5: H3 1.083, C17 1.388, N24 1.337
C6: H18 1.083, C20 1.389, N24 1.334
C7: C14 1.493, H16 1.083, C22 1.500, C25 1.512
C9: H4 1.087, C13 1.469, C14 1.346
C13: C9 1.469, C17 1.395, C20 1.394
C14: C7 1.493, C9 1.346, Si23 1.873
C17: C5 1.388, H8 1.081, C13 1.395
C20: H1 1.082, C6 1.389, C13 1.394
C22: C7 1.500, H11 1.079, H15 1.080, C25 1.505
Si23: H2 1.478, H10 1.474, C14 1.873, H19 1.478
N24: C5 1.337, C6 1.334
C25: C7 1.512, H12 1.080, H21 1.079, C22 1.505

Double bond: C9=C14
Aromatic bonds: C5:C17, C5:N24, C6:C20, C6:N24, C13:C17, C13:C20

C14=C9 Z: Si23 and C13 on the same side

SMILES: [SiH3]/C(=C\c1ccncc1)C1CC1

Atoms in the order of the SMILES: Si23, C14, C9, C13, C20, C6, N24, C5, C17, C7, C22, C25

atom x y z
H1 2.473 -1.560 -0.760
C2 2.538 -0.948 0.139
C3 -1.327 1.399 -2.196
H4 0.597 2.699 2.745
H5 -2.372 -0.763 -3.475
C6 -0.024 -0.330 -1.014
H7 -2.594 -1.290 -0.436
H8 0.389 1.702 1.274
H9 2.162 -1.560 2.725
N10 1.304 -1.080 0.885
H11 -0.758 -0.889 0.883
O12 1.632 0.614 4.378
H13 -0.548 1.331 2.762
C14 -1.460 -0.981 -2.917
H15 3.362 -1.302 0.753
H16 -2.499 0.403 0.074
H17 -0.477 1.581 -2.855
H18 -1.487 -2.025 -2.602
H19 -0.613 -0.852 -3.592
H20 -1.259 2.092 -1.356
C21 1.356 -0.958 2.302
C22 0.390 1.703 2.360
H23 -3.456 -0.044 -1.336
H24 0.412 -1.261 2.754
O25 2.926 1.157 2.321
C26 -1.336 -0.052 -1.705
H27 0.861 -0.178 -1.623
H28 2.749 0.086 -0.146
C29 -2.537 -0.261 -0.791
S30 1.719 0.695 2.948
C31 0.112 -0.747 0.253
H32 -2.240 1.621 -2.751

Bonds of each atom but hydrogen, with their lengths:
C2: H1 1.089, N10 1.448, H15 1.087, H28 1.093
C3: H17 1.091, H20 1.091, C26 1.532, H32 1.091
C6: C26 1.509, H27 1.085, C31 1.341
N10: C2 1.448, C21 1.423, C31 1.390
O12: S30 1.435
C14: H5 1.091, H18 1.091, H19 1.091, C26 1.532
C21: H9 1.091, N10 1.423, H24 1.090, S30 1.811
C22: H4 1.088, H8 1.086, H13 1.086, S30 1.769
O25: S30 1.436
C26: C3 1.532, C6 1.509, C14 1.532, C29 1.524
C29: H7 1.090, H16 1.091, H23 1.090, C26 1.524
S30: O12 1.435, C21 1.811, C22 1.769, O25 1.436
C31: C6 1.341, N10 1.390, H11 1.083

Double bonds: C6=C31, O12=S30, O25=S30

C31=C6 E: N10 and C26 on opposite sides

SMILES: CN(/C=C/C(C)(C)C)CS(C)(=O)=O

Atoms in the order of the SMILES: C2, N10, C31, C6, C26, C3, C14, C29, C21, S30, C22, O12, O25

atom x y z
H1 1.100 2.886 0.519
H2 -2.715 -0.767 -1.794
H3 0.732 -1.715 0.427
C4 -1.095 -1.472 -0.776
H5 -1.583 -2.244 -0.168
H6 -0.736 -1.977 -1.675
C7 0.374 0.331 0.155
H8 -0.265 1.076 -0.302
Br9 2.681 -0.351 1.745
H10 -2.462 -0.013 -0.379
N11 -1.994 -0.401 -1.188
C12 0.087 -0.964 -0.011
C13 1.762 2.180 1.002
C14 1.505 0.874 0.892
H15 2.609 2.555 1.554

Bonds of each atom but hydrogen, with their lengths:
C4: H5 1.097, H6 1.092, N11 1.458, C12 1.497
C7: H8 1.083, C12 1.337, C14 1.455
Br9: C14 1.900
N11: H2 1.010, C4 1.458, H10 1.012
C12: H3 1.083, C4 1.497, C7 1.337
C13: H1 1.082, C14 1.336, H15 1.078
C14: C7 1.455, Br9 1.900, C13 1.336

Double bonds: C7=C12, C13=C14

C7=C12 E: C14 and C4 on opposite sides

SMILES: C=C(Br)/C=C/CN

Atoms in the order of the SMILES: C13, C14, Br9, C7, C12, C4, N11